# Calculated isomers (isolated molecules, 298.15 K, machine-learned potential, ±0.4 kcal/mol)

## C7H8O3S

isomer: relative enthalpy (kcal/mol)
C=Cc1ccc(S(C)(=O)=O)o1: 30.8
COC(=O)c1cscc1OC: 7.6
COS(=O)(=O)c1ccccc1: 3.9
CC(=O)Oc1ccc(CO)s1: 2.8
CS(=O)(=O)c1ccc(O)cc1: 0.0

## C10H16N2O4

CC[C@]1(/C=N/O)CC[C@@H](C(=O)O)[C@H]1NC=O: 2.8
CC[C@]1(/C=N/O)CC[C@H](C(=O)O)[C@@H]1NC=O: 1.0
CC[C@]1(/C=N/O)CC[C@H](C(=O)O)[C@H]1NC=O: 0.5
CC[C@]1(/C=N/O)CC[C@@H](C(=O)O)[C@@H]1NC=O: 0.0

## C7H15NO

CCCC(=O)CN(C)C: 30.4
CCCC(=O)N(C)CC: 11.9
CCCN(C)C(=O)CC: 11.5
CC(=O)N(C)CC(C)C: 9.4
CCCNC(=O)CCC: 4.3
CNC(=O)CC(C)(C)C: 3.0
CCNC(=O)CC(C)C: 2.6
CC(=O)NCC(C)(C)C: 0.0